# Bond strengths (computed, gas phase, 298.15 K, some bonds left out, ±0.5 kcal/mol)

## C=CN(B(O)O)C(=O)O

bond,radicals formed,bond dissociation enthalpy (kcal/mol)
C-N,vinyl radical ([CH]=C) + O=C(O)[N]B(O)O,111.3
B-N,C=C[N]C(=O)O + O[B]O,116.3
B-O,C=CN([B]O)C(=O)O + hydroxyl radical ([OH]),149.2
C-N,C=C[N]B(O)O + O=[C]O,94.3
C-O,C=CN([C]=O)B(O)O + hydroxyl radical ([OH]),109.1
C-H,[CH]=CN(B(O)O)C(=O)O + hydrogen atom ([H]),113.3
C-H,C=[C]N(B(O)O)C(=O)O + hydrogen atom ([H]),108.8
O-H,C=CN(B([O])O)C(=O)O + hydrogen atom ([H]),118.5
O-H,C=CN(B(O)O)C([O])=O + hydrogen atom ([H]),109.6

## CC(C)(C)c1ccc(Cc2ccccc2)[nH]1

bond,radicals formed,bond dissociation enthalpy (kcal/mol)
C-C,methyl radical ([CH3]) + C[C](C)c1ccc(Cc2ccccc2)[nH]1,74.1
C-C,tert-butyl radical (C[C](C)C) + [c]1ccc(Cc2ccccc2)[nH]1,107.5
C-C,CC(C)(C)c1cc[c][nH]1 + benzyl radical ([CH2]c1ccccc1),99.1
C-C,[CH2]c1ccc(C(C)(C)C)[nH]1 + phenyl radical ([c]1ccccc1),88.3
C-H,[CH2]C(C)(C)c1ccc(Cc2ccccc2)[nH]1 + hydrogen atom ([H]),101.9
C-H,CC(C)(C)c1[c]cc(Cc2ccccc2)[nH]1 + hydrogen atom ([H]),118.7
C-H,CC(C)(C)c1c[c]c(Cc2ccccc2)[nH]1 + hydrogen atom ([H]),119.1
C-H,CC(C)(C)c1ccc([CH]c2ccccc2)[nH]1 + hydrogen atom ([H]),79.4
C-H,CC(C)(C)c1ccc(Cc2[c]cccc2)[nH]1 + hydrogen atom ([H]),112.5
C-H,CC(C)(C)c1ccc(Cc2c[c]ccc2)[nH]1 + hydrogen atom ([H]),112.4
C-H,CC(C)(C)c1ccc(Cc2cc[c]cc2)[nH]1 + hydrogen atom ([H]),112.9
N-H,CC(C)(C)C1=CC=C(Cc2ccccc2)[N]1 + hydrogen atom ([H]),89.1

## COCC=CCSC

bond,radicals formed,bond dissociation enthalpy (kcal/mol)
C-O,methyl radical ([CH3]) + CSCC=CC[O],83.9
C-O,methoxy radical (C[O]) + [CH2]C=CCSC,70.2
C-C,[CH2]OC + [CH]=CCSC,97.6
C-C,[CH]=CCOC + [CH2]SC,94.6
C-S,[CH2]C=CCOC + C[S],59.6
C-S,COCC=CC[S] + methyl radical ([CH3]),74.8
C-H,[CH2]OCC=CCSC + hydrogen atom ([H]),95.8
C-H,CO[CH]C=CCSC + hydrogen atom ([H]),81.9
C-H,COC[C]=CCSC + hydrogen atom ([H]),109.9
C-H,COCC=[C]CSC + hydrogen atom ([H]),109.7
C-H,COCC=C[CH]SC + hydrogen atom ([H]),82.6
C-H,[CH2]SCC=CCOC + hydrogen atom ([H]),93.9

## 2-(4-methylphenyl)furan (Cc1ccc(-c2ccco2)cc1)

bond,radicals formed,bond dissociation enthalpy (kcal/mol)
C-C,methyl radical ([CH3]) + [c]1ccc(-c2ccco2)cc1,103.6
C-C,Cc1cc[c]cc1 + [c]1ccco1,128.0
C-H,[CH2]c1ccc(-c2ccco2)cc1 + hydrogen atom ([H]),87.9
C-H,Cc1[c]cc(-c2ccco2)cc1 + hydrogen atom ([H]),112.6
C-H,Cc1c[c]c(-c2ccco2)cc1 + hydrogen atom ([H]),113.6
C-H,Cc1ccc(-c2[c]cco2)cc1 + hydrogen atom ([H]),119.6
C-H,Cc1ccc(-c2c[c]co2)cc1 + hydrogen atom ([H]),119.9
C-H,Cc1ccc(-c2cc[c]o2)cc1 + hydrogen atom ([H]),119.9

## cyclopropylcyclobutane (C1CC(C2CC2)C1)

bond,radicals formed,bond dissociation enthalpy (kcal/mol)
C-C,[CH]1CCC1 + [CH]1CC1,99.5
C-H,[CH]1CC(C2CC2)C1 + hydrogen atom ([H]),100.1
C-H,[CH]1CCC1C1CC1 + hydrogen atom ([H]),100.4
C-H,C1C[C](C2CC2)C1 + hydrogen atom ([H]),96.6
C-H,C1CC([C]2CC2)C1 + hydrogen atom ([H]),105.7
C-H,[CH]1CC1C1CCC1 + hydrogen atom ([H]),108.7

## FC1CCN(Br)C1

bond,radicals formed,bond dissociation enthalpy (kcal/mol)
C-F,fluorine atom ([F]) + BrN1C[CH]CC1,112.0
Br-N,FC1CC[N]C1 + bromine atom ([Br]),44.1
C-H,F[C]1CCN(Br)C1 + hydrogen atom ([H]),99.2
C-H,FC1[CH]CN(Br)C1 + hydrogen atom ([H]),99.5

## CC(=O)NCCc1cccc(C(C)(C)C)c1

bond,radicals formed,bond dissociation enthalpy (kcal/mol)
C-C,methyl radical ([CH3]) + CC(C)(C)c1cccc(CCN[C]=O)c1,88.7
C-N,acetyl radical (C[C]=O) + CC(C)(C)c1cccc(CC[NH])c1,98.0
C-N,CC([NH])=O + [CH2]Cc1cccc(C(C)(C)C)c1,98.0
C-C,[CH2]NC(C)=O + [CH2]c1cccc(C(C)(C)C)c1,73.1
C-C,[CH2]CNC(C)=O + CC(C)(C)c1c[c]ccc1,105.1
C-C,CC(=O)NCCc1c[c]ccc1 + tert-butyl radical (C[C](C)C),98.8
C-C,C[C](C)c1cccc(CCNC(C)=O)c1 + methyl radical ([CH3]),76.2
C-H,[CH2]C(=O)NCCc1cccc(C(C)(C)C)c1 + hydrogen atom ([H]),98.6
N-H,CC(=O)[N]CCc1cccc(C(C)(C)C)c1 + hydrogen atom ([H]),108.7
C-H,CC(=O)N[CH]Cc1cccc(C(C)(C)C)c1 + hydrogen atom ([H]),93.8
C-H,CC(=O)NC[CH]c1cccc(C(C)(C)C)c1 + hydrogen atom ([H]),88.6
C-H,CC(=O)NCCc1[c]ccc(C(C)(C)C)c1 + hydrogen atom ([H]),112.8
C-H,CC(=O)NCCc1c[c]cc(C(C)(C)C)c1 + hydrogen atom ([H]),112.2
C-H,CC(=O)NCCc1cc[c]c(C(C)(C)C)c1 + hydrogen atom ([H]),111.6
C-H,[CH2]C(C)(C)c1cccc(CCNC(C)=O)c1 + hydrogen atom ([H]),102.2
C-H,CC(=O)NCCc1[c]c(C(C)(C)C)ccc1 + hydrogen atom ([H]),111.3